**Enthalpies of isomers of C9H14BrNS (computed, gas phase, 298.15 K, ±0.02 eV)**

isomer: relative enthalpy (eV)
CN(C)CC[C@@H](Br)c1cccs1: 0.314
CN(C)[C@@H](Br)CCc1cccs1: 0.000